Electron affinities of radicals (computed, isolated molecules, 298.15 K, machine-learned potential, ±1.9 kJ/mol):

radical,anion,electron affinity (kJ/mol)
CC(C)CC([NH])CN,CC(C)CC([NH-])CN,112
CC(C)CC(N)C[NH],CC(C)CC(N)C[NH-],97
NCCC([O])CCN,NCCC([O-])CCN,218
N#C[CH]C(=S)CN,N#C[CH-]C(=S)CN,312
[NH]c1ccc(CO)o1,[NH-]c1ccc(CO)o1,143
Nc1ccc(C[O])o1,Nc1ccc(C[O-])o1,197
CC(=C[NH])C1CCC1,CC(=C[NH-])C1CCC1,97